Calculated electron affinities of radicals (gas phase, 298.15 K, from a machine-learned potential, ±2 kJ/mol)

| radical | anion | electron affinity (kJ/mol) |
| --- | --- | --- |
| [NH]CCOC(=O)NCC=O | [NH-]CCOC(=O)NCC=O | 105.8 |
| O=C(O)[C]1CCC1 | O=C(O)[C-]1CCC1 | 142.8 |
| COC(C)C[CH]C#N | COC(C)C[CH-]C#N | 145.6 |
| [NH]c1ccc2c(F)c[nH]c2c1 | [NH-]c1ccc2c(F)c[nH]c2c1 | 155.6 |
| CP(C)[N]N(B(O)O)c1ccncc1 | CP(C)[N-]N(B(O)O)c1ccncc1 | 178.0 |
| NCCOC(=O)N[CH]C=O | NCCOC(=O)N[CH-]C=O | 178.7 |
| [NH]CC(O)(O)c1ccc(Cl)cc1 | [NH-]CC(O)(O)c1ccc(Cl)cc1 | 179.0 |
| [NH]c1cccc(NC(=O)CCc2ccccc2)c1 | [NH-]c1cccc(NC(=O)CCc2ccccc2)c1 | 184.6 |
| Nc1cccc(NC(=O)[CH]Cc2ccccc2)c1 | Nc1cccc(NC(=O)[CH-]Cc2ccccc2)c1 | 188.3 |
| CC(C)(C)[C](C=O)C=CCc1ccccc1 | CC(C)(C)[C-](C=O)C=CCc1ccccc1 | 192.1 |
| Nc1ccc2c(c1)[N]C=C2F | Nc1ccc2c(F)c[n-]c2c1 | 210.2 |
| CSC1[CH]C(=O)N(S)C1 | CSC1[CH-]C(=O)N(S)C1 | 216.9 |
| CSC1CC(=O)N([S])C1 | CSC1CC(=O)N([S-])C1 | 221.8 |
| Nc1cccc([N]C(=O)CCc2ccccc2)c1 | Nc1cccc([N-]C(=O)CCc2ccccc2)c1 | 266.8 |
| N#Cc1c(C=O)c(Cc2nc[nH]n2)c2nnsc2c1[NH] | N#Cc1c(C=O)c(Cc2nc[nH]n2)c2nnsc2c1[NH-] | 306.5 |
| NCCOC(=O)[N]CC=O | NCCOC(=O)[N-]CC=O | 311.7 |
| [O]C(=O)C1CCC1 | O=C([O-])C1CCC1 | 323.1 |
| CP(C)NN(B([O])O)c1ccncc1 | CP(C)NN(B([O-])O)c1ccncc1 | 334.1 |
| N#Cc1c(C=O)c(CC2=N[N]C=N2)c2nnsc2c1N | N#Cc1c(C=O)c(Cc2nc[n-]n2)c2nnsc2c1N | 364.3 |